**Conformers (computed, gas phase, atoms numbered as in the SMILES, hydrogens last, ±0.1 kcal/mol)**

OB(O)[C@@H]1CCN[C@H]2CCCC[C@@H]21

| conformer | shape | ΔE (kcal/mol) |
| --- | --- | --- |
| 1 | H14-O1-B2-O3 0°; O1-B2-O3-H15 180°; O1-B2-C4-C5 63°; B2 on C4 axial; C9 on C8 equatorial; C12 on C13 equatorial; N7 on C8 equatorial; C4 on C13 equatorial | 0.00 |
| 2 | H14-O1-B2-O3 0°; O1-B2-O3-H15 180°; O1-B2-C4-C5 41°; B2 on C4 axial; C9 on C8 equatorial; C12 on C13 equatorial; N7 on C8 equatorial; C4 on C13 equatorial | 0.57 |
| 3 | H14-O1-B2-O3 1°; O1-B2-O3-H15 179°; O1-B2-C4-C5 -160°; B2 on C4 axial; C9 on C8 equatorial; C12 on C13 equatorial; N7 on C8 equatorial; C4 on C13 equatorial | 1.64 |
| 4 | H14-O1-B2-O3 -1°; O1-B2-O3-H15 0°; O1-B2-C4-C5 -108°; B2 on C4 axial; C9 on C8 equatorial; C12 on C13 equatorial; N7 on C8 equatorial; C4 on C13 equatorial | 3.39 |
| 5 | H14-O1-B2-O3 1°; O1-B2-O3-H15 -1°; O1-B2-C4-C5 -133° | 8.88 |

Nc1cc(O)n[nH]1

| conformer | shape | ΔE (kcal/mol) |
| --- | --- | --- |
| 1 | H8-N1-C2-C3 128°; C3-C4-O5-H11 -180° | 0.00 |
| 2 | H8-N1-C2-C3 0°; C3-C4-O5-H11 -3° | 3.49 |

C#C[C@@H]1C[C@@H](NC(=O)c2ccccc2)C[C@@H]2C[C@@H](CC)NC[C@H]21

| conformer | shape | ΔE (kcal/mol) |
| --- | --- | --- |
| 1 | C4-C5-N6-C7 -79°; C5-N6-C7-O8 4°; N6-C7-C9-C10 157°; C17-C18-C19-C20 -173°; C2 on C3 equatorial; N6 on C5 axial; C17 on C16 equatorial; C22 on C23 equatorial; C15 on C16 equatorial; C19 on C18 axial; C3 on C23 equatorial | 0.00 |
| 2 | C4-C5-N6-C7 -79°; C5-N6-C7-O8 3°; N6-C7-C9-C10 156°; C17-C18-C19-C20 -62° | 3.53 |
| 3 | C4-C5-N6-C7 -160°; C5-N6-C7-O8 -3°; N6-C7-C9-C10 25°; C17-C18-C19-C20 -62° | 4.12 |
| 4 | C4-C5-N6-C7 -161°; C5-N6-C7-O8 4°; N6-C7-C9-C10 -25°; C17-C18-C19-C20 -61° | 4.21 |
| 5 | C4-C5-N6-C7 173°; C5-N6-C7-O8 -152°; N6-C7-C9-C10 -140°; C17-C18-C19-C20 -174°; C2 on C3 equatorial; N6 on C5 axial; C17 on C16 equatorial; C22 on C23 equatorial; C15 on C16 equatorial; C19 on C18 axial; C3 on C23 equatorial | 4.75 |